# Geometry and vibrations (computed, isolated molecules, Å, at the energy minimum)

## O=CN(B(O)O)[C@H](/C=N\c1onc2c1NCCCC2)c1nnon1, C11H14BN7O5

38
C11H14BN7O5
H -5.5154 0.8258 0.7554
C 1.4514 -2.0315 0.2198
N 5.7966 -2.4555 -1.0487
C 2.4736 -1.2624 -0.6080
H -4.0798 -0.7995 -0.1807
C 3.1935 0.0482 1.2659
C -3.6861 1.9673 0.8467
H 1.7991 -2.9529 0.6698
C -3.0656 1.8631 -0.5483
C -1.6540 -0.1730 0.2909
H 3.4045 1.0475 1.6561
B 2.6737 1.2512 -0.8408
N 3.7721 -3.3635 -0.8407
H -2.7503 2.8413 -0.9080
O 2.6286 1.0863 -2.1900
C -4.5402 0.7600 1.2440
C -1.8655 0.9709 -0.5301
N 4.9838 -1.5122 -0.9010
N 0.2361 -1.7061 0.4453
N -2.5225 -0.6870 1.2372
O 0.1148 0.2251 -0.9981
C -0.4027 -0.6047 -0.0447
H -3.8008 1.4838 -1.2624
O 5.0868 -3.6488 -1.0198
H -2.2275 -1.6040 1.5378
C -3.9388 -0.5970 0.8870
N -0.8228 1.2097 -1.2897
H 2.0604 -1.0824 -1.6002
N 2.7719 0.0455 -0.0411
C 3.7266 -2.0700 -0.7676
H -4.3051 2.8628 0.9010
H 2.6949 3.2135 -0.7209
O 3.3231 -0.9669 1.9164
O 2.6843 2.4348 -0.1658
H -4.7171 0.8015 2.3193
H -2.8834 2.0973 1.5740
H 2.3695 1.8588 -2.6911
H -4.4678 -1.3773 1.4310

Vibrational wavenumbers, cm⁻¹: 12, 37, 42, 44, 64, 72, 80, 103, 112, 134, 155, 175, 209, 223, 232, 238, 264, 298, 331, 335, 343, 372, 379, 386, 416, 446, 468, 489, 532, 543, 557, 559, 611, 642, 647, 658, 664, 695, 709, 718, 724, 739, 750, 828, 850, 854, 889, 926, 947, 948, 965, 970, 974, 1001, 1018, 1045, 1047, 1051, 1061, 1084, 1091, 1111, 1132, 1137, 1201, 1206, 1232, 1269, 1286, 1288, 1301, 1316, 1329, 1363, 1369, 1382, 1395, 1404, 1408, 1428, 1454, 1460, 1469, 1474, 1483, 1487, 1504, 1506, 1509, 1543, 1588, 1663, 1690, 1746, 2995, 3035, 3038, 3050, 3075, 3083, 3093, 3098, 3102, 3104, 3176, 3574, 3898, 3904
Zero-point energy: 178.9 kcal/mol
Entropy at 298.15 K (vibrations below 60 cm^-1 counted as 60): 636.2 J/(mol K)
Rotational constants (GHz): 0.537, 0.134, 0.121

## O=CN(B(O)O)[C@H](S[C@H]1CCN[C@@H](O)C1)c1nnon1, C8H14BN5O5S

34
C8H14BN5O5S
B -0.7210 -2.3941 -1.6680
C 0.1586 1.8865 0.6548
C 1.3395 2.8636 0.7993
O -0.5039 -3.2898 -0.6756
H 2.4804 2.1990 -0.7681
C 1.9142 0.3227 1.5261
H -0.7944 -0.4610 -3.3508
O -0.4990 -2.7303 -2.9661
H 1.5361 3.0632 1.8521
O 3.9383 1.4563 1.9210
H -0.4611 -2.8923 0.2034
H -2.0469 0.4127 -0.2419
H -0.5338 2.0243 1.4880
O -1.5268 1.0739 -2.2477
H 2.2304 -0.7127 1.6451
C -1.1786 -0.0747 -2.4034
C 0.6693 0.4387 0.6559
H 0.9272 0.1295 -0.3607
O -4.3930 -2.6398 1.1507
C 3.0376 1.1385 0.8814
H -0.1325 -3.6130 -3.0422
N -1.2036 -1.0396 -1.4097
H 3.5393 0.5332 0.1192
H -0.3898 2.0816 -0.2666
H 4.5129 2.1449 1.5757
N 2.5776 2.3475 0.2265
H 1.7167 0.7254 2.5206
C -2.9570 -1.4371 0.2081
S -0.5659 -0.7431 1.2585
H 1.1053 3.8182 0.3329
N -3.1842 -2.0552 1.3247
C -1.7452 -0.6283 -0.1240
N -3.9934 -1.6160 -0.6905
N -4.8533 -2.3328 -0.1287

Vibrational wavenumbers, cm⁻¹: 22, 26, 29, 48, 57, 71, 83, 110, 121, 140, 181, 199, 210, 235, 253, 260, 318, 332, 346, 381, 398, 404, 436, 451, 498, 526, 534, 571, 616, 626, 647, 660, 674, 686, 696, 737, 773, 776, 841, 856, 897, 916, 923, 950, 956, 985, 1019, 1047, 1048, 1048, 1064, 1084, 1092, 1125, 1140, 1150, 1161, 1177, 1224, 1228, 1248, 1270, 1288, 1298, 1303, 1328, 1353, 1362, 1373, 1382, 1403, 1417, 1447, 1452, 1467, 1484, 1493, 1496, 1504, 1518, 1592, 1750, 3010, 3032, 3043, 3058, 3067, 3082, 3086, 3099, 3112, 3121, 3549, 3724, 3822, 3875
Zero-point energy: 162.9 kcal/mol
Entropy at 298.15 K (vibrations below 60 cm^-1 counted as 60): 605.0 J/(mol K)
Rotational constants (GHz): 0.536, 0.184, 0.174

## O=CN(C(=O)[C@H](Nc1cc[nH]n1)c1ccccn1)c1cnncn1, C14H12N8O2

36
C14H12N8O2
O -1.7996 0.7389 2.1440
H 1.4355 1.2858 0.8702
H -1.4362 5.8065 -0.2771
C -1.8961 2.4723 -0.5761
N -1.5012 -2.1178 -0.6146
C -0.8062 -2.2345 0.4927
C -1.2594 4.7437 -0.2065
C -2.1791 3.8227 -0.6958
H -1.5475 -1.0700 3.5522
N -0.1307 -3.8271 -1.5567
H -3.0968 4.1529 -1.1608
C -1.1050 -2.9341 -1.6022
H -2.5827 1.7193 -0.9381
N 0.5357 -3.9692 -0.4036
H -1.6348 -2.8596 -2.5411
C 1.8309 -0.2790 -0.3523
H -0.5992 0.0933 -0.7190
C -0.7005 2.0931 0.0279
H 0.6434 4.9518 0.7728
H 4.4749 -1.6735 -1.6650
C -1.1985 0.0547 1.3564
N -1.1121 -1.3470 1.5475
C -0.3655 0.6274 0.2004
C -0.0966 4.2678 0.3795
N 1.3088 -0.9919 -1.3417
N 2.3747 -1.5843 -1.9279
N 0.1860 2.9665 0.4984
C 3.5372 -1.2705 -1.3264
C -1.3414 -1.8603 2.8276
C 0.2094 -3.1935 0.6134
H 2.2105 -2.2769 -2.6342
H 3.9186 0.0456 0.3994
H 0.7658 -3.3242 1.5286
N 1.0269 0.4191 0.5429
C 3.2374 -0.4108 -0.2950
O -1.3069 -3.0369 3.0800

Vibrational wavenumbers, cm⁻¹: 11, 31, 36, 49, 50, 88, 92, 102, 113, 137, 172, 194, 225, 227, 244, 271, 304, 352, 360, 375, 400, 410, 437, 446, 494, 500, 553, 616, 630, 635, 643, 652, 680, 710, 718, 747, 759, 764, 794, 808, 819, 850, 863, 903, 917, 929, 945, 976, 984, 986, 1008, 1012, 1015, 1018, 1039, 1068, 1069, 1070, 1103, 1120, 1152, 1159, 1168, 1171, 1216, 1225, 1248, 1279, 1292, 1300, 1318, 1322, 1342, 1353, 1364, 1420, 1422, 1465, 1477, 1481, 1506, 1515, 1558, 1576, 1599, 1601, 1625, 1646, 1768, 1788, 3095, 3106, 3181, 3187, 3202, 3208, 3216, 3226, 3264, 3281, 3522, 3682
Zero-point energy: 167.3 kcal/mol
Entropy at 298.15 K (vibrations below 60 cm^-1 counted as 60): 609.1 J/(mol K)
Rotational constants (GHz): 0.369, 0.202, 0.162

## O=CN(C(=O)c1ccco1)[C@H]1CCS1, C9H9NO3S

23
C9H9NO3S
H 2.3719 -0.0153 -3.7042
C 0.3213 1.1949 -1.6086
O 1.1127 0.1894 -2.0839
H -1.5554 -2.1902 3.9914
C -1.2671 -1.9430 1.7964
C -1.2548 -0.4563 1.3893
H -0.5852 -2.5688 1.2289
H 1.8300 0.1652 0.0686
H -0.1229 3.2104 -2.2704
H 1.6519 2.5596 -4.2691
H -2.1789 -0.0974 0.9541
C -0.5424 0.9840 -0.4370
C 0.4108 2.2884 -2.4139
C -0.8768 -1.7453 3.2705
C 1.7119 0.6668 -3.2014
N -0.2040 -0.0292 0.4724
H -2.2771 -2.3351 1.6972
S -1.0769 0.0738 3.1345
O 1.4700 -1.1681 1.5404
H 0.1518 -2.0117 3.4867
O -1.5410 1.6559 -0.2962
C 1.1240 -0.3729 0.7039
C 1.3264 1.9450 -3.4496

Vibrational wavenumbers, cm⁻¹: 38, 53, 58, 111, 145, 166, 186, 226, 251, 284, 307, 395, 443, 447, 581, 589, 607, 642, 710, 752, 761, 771, 793, 836, 859, 888, 900, 907, 952, 987, 998, 1022, 1031, 1054, 1105, 1114, 1175, 1199, 1215, 1233, 1254, 1264, 1283, 1313, 1363, 1414, 1426, 1469, 1476, 1496, 1519, 1621, 1725, 1782, 3081, 3086, 3099, 3143, 3159, 3169, 3267, 3279, 3293
Zero-point energy: 108.3 kcal/mol
Entropy at 298.15 K (vibrations below 60 cm^-1 counted as 60): 468.1 J/(mol K)
Rotational constants (GHz): 1.586, 0.358, 0.319

## O=CN([C@H](NO)Sc1ncncc1F)C1(F)CC1, C9H10F2N4O2S

28
C9H10F2N4O2S
C -2.2715 -0.3637 2.0556
C -1.0461 0.3964 2.3972
H 2.6227 1.3634 -3.5862
F -1.2637 1.7262 2.7107
H 0.3946 1.9522 -0.9329
F -0.3700 -2.6475 -2.9618
H -1.0567 -1.4900 3.5563
C 1.3002 -0.0755 2.5637
H -1.5966 2.4719 0.6364
C 0.4313 0.4737 0.3769
C 1.9837 0.5003 -3.4627
H 1.0221 -2.1162 -5.1150
C 1.1105 -1.4023 -4.3073
O -1.3744 1.9055 -0.1081
N 1.9096 -0.3403 -4.4837
C 0.4224 -1.5873 -3.1344
O 2.4267 -0.1897 2.1492
H 1.0301 -0.1808 3.6211
H 1.5070 0.4123 0.2245
N 0.1955 0.1801 1.7721
C -1.5867 -0.5644 3.3971
N 0.0435 1.8001 0.0064
H -2.0554 -0.1269 4.2643
C 0.5617 -0.6526 -2.1068
N 1.3510 0.4057 -2.2876
H -2.1968 -1.1526 1.3253
H -3.1879 0.2043 2.0446
S -0.3070 -0.9025 -0.6149

Vibrational wavenumbers, cm⁻¹: 28, 32, 54, 80, 85, 133, 138, 156, 161, 189, 221, 244, 266, 284, 299, 338, 353, 387, 416, 447, 456, 481, 524, 563, 574, 580, 598, 674, 699, 750, 758, 766, 849, 857, 867, 886, 937, 937, 963, 993, 1031, 1041, 1056, 1063, 1095, 1104, 1136, 1155, 1190, 1193, 1231, 1241, 1251, 1289, 1308, 1317, 1381, 1398, 1410, 1429, 1443, 1456, 1462, 1511, 1519, 1587, 1621, 1775, 3036, 3121, 3160, 3169, 3195, 3201, 3256, 3269, 3511, 3810
Zero-point energy: 126.4 kcal/mol
Entropy at 298.15 K (vibrations below 60 cm^-1 counted as 60): 548.8 J/(mol K)
Rotational constants (GHz): 0.754, 0.226, 0.218

## O=CN([C@H]1CCCNC1)[C@H]1CCSCN1, C10H19N3OS

34
C10H19N3OS
H -1.9651 0.3952 -0.7359
H -3.2757 0.8933 -2.7753
O 2.2373 -2.1335 -0.5248
C -1.5311 0.1761 -1.7129
C 1.5114 0.0647 1.4988
H 1.4279 -1.7335 3.4577
H -0.4509 0.3627 0.7723
S -1.9350 2.8103 -2.4624
N 0.3936 1.7657 -1.4023
C -0.2556 -1.7029 1.2521
H 0.0727 2.0380 -0.4791
H 0.2606 2.4259 -3.3583
H 0.3763 -0.7871 4.5235
C -0.1178 2.7039 -2.3737
H -1.4010 -0.8000 2.8442
H -1.7211 -0.8759 -1.9378
H 0.4838 -2.4942 1.1278
C 0.3156 -0.4098 0.6767
H 0.2353 3.7050 -2.1396
N 1.0519 0.2791 2.8682
H -1.8212 0.8024 -3.7636
H 2.3086 -0.6833 1.4281
C 1.5934 -1.3572 -1.2027
C -0.0160 0.3898 -1.6765
H -1.1477 -1.9897 0.6921
H 0.3758 0.1513 -2.6698
N 0.6292 -0.5149 -0.7498
H 1.7343 -1.2766 -2.2917
H 1.7990 0.6901 3.4110
C -0.5806 -1.5125 2.7314
H 1.8828 1.0054 1.0922
H -0.9005 -2.4593 3.1678
C -2.1989 1.0489 -2.7685
C 0.6289 -0.9774 3.4810

Vibrational wavenumbers, cm⁻¹: 44, 52, 58, 106, 118, 193, 216, 232, 242, 246, 285, 304, 325, 376, 411, 428, 439, 461, 485, 520, 526, 561, 677, 715, 759, 791, 794, 833, 846, 879, 892, 896, 946, 956, 978, 991, 1017, 1024, 1054, 1073, 1075, 1102, 1130, 1138, 1151, 1166, 1170, 1185, 1218, 1227, 1245, 1272, 1298, 1301, 1313, 1320, 1334, 1335, 1349, 1366, 1374, 1381, 1389, 1406, 1429, 1453, 1465, 1472, 1475, 1482, 1485, 1488, 1501, 1505, 1509, 1525, 1745, 2951, 2972, 3011, 3032, 3035, 3036, 3036, 3045, 3049, 3052, 3086, 3087, 3090, 3092, 3107, 3114, 3129, 3496, 3535
Zero-point energy: 188.0 kcal/mol
Entropy at 298.15 K (vibrations below 60 cm^-1 counted as 60): 498.9 J/(mol K)
Rotational constants (GHz): 0.918, 0.303, 0.280